# Reaction enthalpies from bond strengths (calculated, gas phase, 298.15 K, bond dissociation enthalpies in kJ/mol, ±2 kJ/mol)

CCC(=O)CC(C)C + Cl → CC(C)CCl + CCC=O: ΔH 51.5 kJ/mol
  broken: C-C in CCC(=O)CC(C)C 351.8, Cl-H in Cl 431.1
  formed: C-Cl in CC(C)CCl 357.7, C-H in CCC=O 373.7

CCC(=O)CC=O + ClCl → O=CCC(=O)CCCl + Cl: ΔH -114.5 kJ/mol
  broken: C-H in CCC(=O)CC=O 426.0, Cl-Cl in ClCl 242.0
  formed: C-Cl in O=CCC(=O)CCCl 351.4, H-Cl in Cl 431.1

CCCC(=O)CC#N + O → CC(O)CC(=O)CC#N + [H][H]: ΔH 68.1 kJ/mol
  broken: C-H in CCCC(=O)CC#N 413.9, O-H in O 496.4
  formed: C-O in CC(O)CC(=O)CC#N 406.8, H-H in [H][H] 435.4

CCCC(=O)CC(N)=O + BrBr → NC(=O)CC(=O)Br + CCCBr: ΔH -35.2 kJ/mol
  broken: C-C in CCCC(=O)CC(N)=O 358.0, Br-Br in BrBr 192.5
  formed: C-Br in NC(=O)CC(=O)Br 286.9, C-Br in CCCBr 298.8

CCCC(=O)CC=O + O → O=CCC(=O)CCCO + [H][H]: ΔH 81.4 kJ/mol
  broken: C-H in CCCC(=O)CC=O 424.4, O-H in O 496.4
  formed: C-O in O=CCC(=O)CCCO 404.0, H-H in [H][H] 435.4

CCCC(=O)CCN + O → NO + CCCC(=O)CC: ΔH 168.9 kJ/mol
  broken: N-C in CCCC(=O)CCN 363.5, O-H in O 496.4
  formed: N-O in NO 265.9, C-H in CCCC(=O)CC 425.1